**Bond strengths, calculated (gas phase, 298.15 K, ±0.5 kcal/mol)**

CC(CCCO)N(C)C

bond	radicals formed	bond dissociation enthalpy (kcal/mol)
C-N	C[N]C(C)CCCO + methyl radical ([CH3])	77.7
C-N	C[CH]CCCO + C[N]C	80.2
C-C	C[CH]N(C)C + [CH2]CCO	83.3
C-C	methyl radical ([CH3]) + CN(C)[CH]CCCO	83.6
C-C	[CH2]CC(C)N(C)C + [CH2]O	89.1
C-H	C[C](CCCO)N(C)C + hydrogen atom ([H])	92.1
C-C	[CH2]C(C)N(C)C + [CH2]CO	92.1
C-H	CC(CC[CH]O)N(C)C + hydrogen atom ([H])	92.9
C-H	[CH2]N(C)C(C)CCCO + hydrogen atom ([H])	93.7
C-O	[CH2]CCC(C)N(C)C + hydroxyl radical ([OH])	97.3
C-H	CC(C[CH]CO)N(C)C + hydrogen atom ([H])	97.7
C-H	CC([CH]CCO)N(C)C + hydrogen atom ([H])	98.0
C-H	[CH2]C(CCCO)N(C)C + hydrogen atom ([H])	104.1
O-H	CC(CCC[O])N(C)C + hydrogen atom ([H])	106.9

CC(CCCO)S(C)(=O)=O

bond	radicals formed	bond dissociation enthalpy (kcal/mol)
C-S	CC(CCCO)[S](=O)=O + methyl radical ([CH3])	71.2
C-S	C[CH]CCCO + C[S](=O)=O	72.8
C-C	[CH2]CC(C)S(C)(=O)=O + [CH2]O	88.0
C-C	methyl radical ([CH3]) + CS(=O)(=O)[CH]CCCO	88.1
C-C	[CH2]C(C)S(C)(=O)=O + [CH2]CO	89.9
C-C	C[CH]S(C)(=O)=O + [CH2]CCO	91.1
C-H	CC(CC[CH]O)S(C)(=O)=O + hydrogen atom ([H])	93.3
C-H	C[C](CCCO)S(C)(=O)=O + hydrogen atom ([H])	94.3
C-O	[CH2]CCC(C)S(C)(=O)=O + hydroxyl radical ([OH])	95.9
C-H	CC([CH]CCO)S(C)(=O)=O + hydrogen atom ([H])	96.0
C-H	CC(C[CH]CO)S(C)(=O)=O + hydrogen atom ([H])	98.8
C-H	[CH2]C(CCCO)S(C)(=O)=O + hydrogen atom ([H])	101.0
C-H	[CH2]S(=O)(=O)C(C)CCCO + hydrogen atom ([H])	104.8
O-H	CC(CCC[O])S(C)(=O)=O + hydrogen atom ([H])	105.9

CC(CCCO)[N+](=O)[O-]

bond	radicals formed	bond dissociation enthalpy (kcal/mol)
C-N	C[CH]CCCO + O=[N+][O-]	64.3
C-C	[CH2]CC(C)[N+](=O)[O-] + [CH2]O	87.8
C-C	C[CH][N+](=O)[O-] + [CH2]CCO	88.2
C-C	methyl radical ([CH3]) + O=[N+]([O-])[CH]CCCO	88.4
C-C	[CH2]C(C)[N+](=O)[O-] + [CH2]CO	92.3
C-H	C[C](CCCO)[N+](=O)[O-] + hydrogen atom ([H])	93.6
C-O	[CH2]CCC(C)[N+](=O)[O-] + hydroxyl radical ([OH])	95.3
C-H	CC(CC[CH]O)[N+](=O)[O-] + hydrogen atom ([H])	95.7
C-H	CC(C[CH]CO)[N+](=O)[O-] + hydrogen atom ([H])	99.1
C-H	CC([CH]CCO)[N+](=O)[O-] + hydrogen atom ([H])	99.3
C-H	[CH2]C(CCCO)[N+](=O)[O-] + hydrogen atom ([H])	103.5
O-H	CC(CCC[O])[N+](=O)[O-] + hydrogen atom ([H])	105.6